# Calculated tautomers (gas phase, 298.15 K, from a machine-learned potential, ±0.5 kcal/mol)

tautomer A: tautomer B | ΔH (A to B) (kcal/mol) | ΔG (A to B) (kcal/mol)
C#CCNC(O)C(=N)C=C: C#CCNC(=O)C(N)C=C | -19.0 | -19.1
C#CCNC(O)=C(N)C=C: C#CCNC(=O)C(N)C=C | -17.4 | -17.9
C#CCN=C(O)C(N)C=C: C#CCNC(=O)C(N)C=C | -13.2 | -13.5
C#CCNC(=O)C(=N)CO: C#CCNC(=O)C(N)C=O | -5.2 | -4.8
C#CCN=C(O)C(N)C=O: C#CCNC(=O)C(N)C=O | -13.2 | -13.5
C#CCN=C(O)C(=N)CO: C#CCNC(=O)C(N)C=O | -14.9 | -14.9
C#CCNC(O)C(=N)C=O: C#CCNC(=O)C(N)C=O | -24.9 | -25.3
C#CCNC(O)=C(N)CC: C#CCNC(=O)C(N)CC | -24.9 | -24.6
C#CCNC(O)C(N)=CC: C#CCNC(=O)C(N)CC | -23.1 | -23.3
C#CCNC(O)C(=N)CC: C#CCNC(=O)C(N)CC | -20.2 | -20.6
C#CCN=C(O)C(N)CC: C#CCNC(=O)C(N)CC | -13.0 | -13.6
C#CCNC(O)C(=N)CN: C#CCNC(=O)C(N)CN | -21.2 | -21.3
C#CCNC(O)C(N)C=N: C#CCNC(=O)C(N)CN | -23.1 | -23.5
C#CCN=C(O)C(N)CN: C#CCNC(=O)C(N)CN | -12.1 | -12.7
C#CCNC(O)=C(N)CN: C#CCNC(=O)C(N)CN | -25.4 | -25.3
C#CCNC(O)=C(N)CO: C#CCNC(=O)C(N)CO | -26.3 | -25.6
C#CCNC(O)C(=N)CO: C#CCNC(=O)C(N)CO | -22.7 | -22.4
C#CCNC(O)C(N)C=O: C#CCNC(=O)C(N)CO | -19.7 | -19.4
C#CCNC(O)C(N)=CO: C#CCNC(=O)C(N)CO | -24.1 | -23.9
C#CCNC(O)=C(N)Cc1ccccc1: C#CCNC(=O)C(N)Cc1ccccc1 | -26.6 | -26.0
C#CCNC(O)C(N)=Cc1ccccc1: C#CCNC(=O)C(N)Cc1ccccc1 | -22.3 | -22.5
C#CCN=C(O)C(N)Cc1ccccc1: C#CCNC(=O)C(N)Cc1ccccc1 | -13.1 | -13.5
C#CCNC(O)C(=N)Cc1ccccc1: C#CCNC(=O)C(N)Cc1ccccc1 | -20.6 | -20.5
C#CCNC(O)C(=N)F: C#CCNC(=O)C(N)F | -19.0 | -19.3
C#CCN=C(O)C(N)F: C#CCNC(=O)C(N)F | -13.4 | -14.1
C#CCNC(O)=C(N)F: C#CCNC(=O)C(N)F | -29.4 | -29.5
C#CCN=C(O)C(N)O: C#CCNC(=O)C(N)O | -12.8 | -13.1
C#CCNC(O)C(=N)O: C#CCNC(=O)C(N)O | -13.5 | -13.9
C#CCNC(O)=C(N)O: C#CCNC(=O)C(N)O | -29.0 | -28.7
C#CCNC(O)C(N)=O: C#CCNC(=O)C(N)O | -0.7 | -1.0